# Reaction enthalpies from bond strengths, calculated (isolated molecules, 298.15 K, bond dissociation enthalpies in kJ/mol, ±2 kJ/mol)

CC(=O)Oc1cccnn1 + chloromethane, CCl → methane, C + CC(=O)Oc1ccc(Cl)nn1: ΔH -19 kJ/mol
  broken: H-C in CC(=O)Oc1cccnn1 459, C-Cl in chloromethane, CCl 350
  formed: H-C in methane, C 438, C-Cl in CC(=O)Oc1ccc(Cl)nn1 390

CC(C)c1csc(CO)n1 + methane, C → CC(C)c1csc(C(C)O)n1 + hydrogen, [H][H]: ΔH 33 kJ/mol
  broken: C-H in CC(C)c1csc(CO)n1 331, C-H in methane, C 438
  formed: C-C in CC(C)c1csc(C(C)O)n1 301, H-H in hydrogen, [H][H] 435

COCC=[N+]=[N-] + chlorine, ClCl → COC(Cl)C=[N+]=[N-] + hydrogen chloride, Cl: ΔH -134 kJ/mol
  broken: C-H in COCC=[N+]=[N-] 308, Cl-Cl in chlorine, ClCl 242
  formed: C-Cl in COC(Cl)C=[N+]=[N-] 253, H-Cl in hydrogen chloride, Cl 431

CC(=O)CC(C)=C=O + methane, C → ethane, CC + CC(=C=O)CC=O: ΔH 41 kJ/mol
  broken: C-C in CC(=O)CC(C)=C=O 352, C-H in methane, C 438
  formed: C-C in ethane, CC 377, C-H in CC(=C=O)CC=O 372

OCCC1C2C=CC=CC21 + hydrogen peroxide, OO → OCC(O)C1C2C=CC=CC21 + water, O: ΔH -276 kJ/mol
  broken: C-H in OCCC1C2C=CC=CC21 404, O-O in hydrogen peroxide, OO 210
  formed: C-O in OCC(O)C1C2C=CC=CC21 394, H-O in water, O 496